## Bonds broken and formed, computed (isolated molecules, 298.15 K, bond dissociation enthalpies in kcal/mol, ±0.5 kcal/mol)

CC(C)C(C)CF + hydrogen peroxide, OO → methanol, CO + CC(C)C(O)CF: ΔH -50.1 kcal/mol
  broken: C-C in CC(C)C(C)CF 88.2, O-O in hydrogen peroxide, OO 50.1
  formed: C-O in methanol, CO 91.8, C-O in CC(C)C(O)CF 96.6

CC(C)C(C)CS + hydrogen peroxide, OO → CC(O)CS + 2-propanol, CC(C)O: ΔH -57.7 kcal/mol
  broken: C-C in CC(C)C(C)CS 83.8, O-O in hydrogen peroxide, OO 50.1
  formed: C-O in CC(O)CS 96.2, C-O in 2-propanol, CC(C)O 95.4

CC(C)CC(C)Br + hydrogen bromide, Br → CC(Br)Br + isobutane, CC(C)C: ΔH 8.9 kcal/mol
  broken: C-C in CC(C)CC(C)Br 89.3, Br-H in hydrogen bromide, Br 87.2
  formed: C-Br in CC(Br)Br 65.8, C-H in isobutane, CC(C)C 101.8

CC(C)CC(C)C(=O)N=[N+]=[N-] + hydrogen bromide, Br → CC(Br)C(=O)N=[N+]=[N-] + isobutane, CC(C)C: ΔH 6.5 kcal/mol
  broken: C-C in CC(C)CC(C)C(=O)N=[N+]=[N-] 80.8, Br-H in hydrogen bromide, Br 87.2
  formed: C-Br in CC(Br)C(=O)N=[N+]=[N-] 59.7, C-H in isobutane, CC(C)C 101.8